Geometry (calculated, isolated molecules, Å, at the energy minimum)

C=C(C)/C=C\C=N/C(C)=O, C8H11NO:

Rotational constants (GHz): 3.541, 0.549, 0.520

21
C=C(C)/C=C\C=N/C(C)=O C8H11NO
H -3.6487 -2.5325 -1.3627
C -2.5214 -0.7292 -1.4607
C 2.3967 1.2366 0.0028
N -1.2788 -0.2175 -1.8683
C 2.3554 1.1522 2.4680
H 0.5132 0.5698 -1.4380
H 2.4742 0.3478 -0.6233
H 1.8808 0.9420 3.4163
H -2.4769 -2.4593 -2.7057
O -3.4186 -0.0165 -1.0735
C 0.3594 0.3962 1.3814
C -0.5390 0.0715 0.4257
H 3.3608 1.5477 2.4886
H -1.8995 -2.7332 -1.0707
C 1.7171 0.9314 1.3060
H 1.8513 1.9949 -0.5589
H 0.0231 0.2384 2.4003
H -1.4977 -0.2974 0.7689
H 3.4017 1.6090 0.1866
C -2.6553 -2.2139 -1.6605
C -0.3978 0.1621 -1.0222

C=C(C)/C=C/C=N\C(F)(F)F, C7H8F3N:

Rotational constants (GHz): 2.820, 0.471, 0.436

19
C=C(C)/C=C/C=N\C(F)(F)F C7H8F3N
C 1.6878 -1.7252 -2.3321
H -0.3340 -0.8696 1.8871
H 0.8276 -2.4698 0.7499
H -1.5291 2.9975 0.4312
H -2.0579 2.2847 2.6457
H 0.0100 2.3640 -0.1607
N 1.5388 -2.4370 -1.1190
C -0.9861 1.0991 1.2566
H -1.5293 0.6151 3.2399
F 2.3689 -2.4590 -3.2019
C -1.0043 2.0930 0.1345
H 0.3220 0.0896 -0.9496
C 0.9087 -1.8733 -0.1560
F 2.3586 -0.5713 -2.1798
C -1.5565 1.3489 2.4459
H -1.4991 1.6793 -0.7446
C -0.3244 -0.1803 1.0484
F 0.5112 -1.4241 -2.9058
C 0.2872 -0.5617 -0.0897